**Acidities (computed, gas phase, 298.15 K, ±2 kJ/mol)**

**O=C1C(F)CCC1C(F)(F)F**

ion formed	atom	deprotonation enthalpy (kJ/mol)
O=C1[C-](C(F)(F)F)CCC1F	C	1427
O=C1[C-](F)CCC1C(F)(F)F	C	1471

**COC(=O)CC(=O)OC(C)CS(C)=O**

ion formed	atom	deprotonation enthalpy (kJ/mol)
COC(=O)[CH-]C(=O)OC(C)CS(C)=O	C	1414
[CH2-]S(=O)CC(C)OC(=O)CC(=O)OC	C	1549

**CS(=O)(=O)C1(COC2CCCC2)CCC1**

ion formed	atom	deprotonation enthalpy (kJ/mol)
[CH2-]S(=O)(=O)C1(COC2CCCC2)CCC1	C	1526

**CC(=O)C1CCN(N)C1**

ion formed	atom	deprotonation enthalpy (kJ/mol)
[CH2-]C(=O)C1CCN(N)C1	C	1516
CC(=O)[C-]1CCN(N)C1	C	1522
CC(=O)C1CCN([NH-])C1	N	1607

**C=CCC(COC)=NO**

ion formed	atom	deprotonation enthalpy (kJ/mol)
C=CCC(COC)=N[O-]	O	1488

**O=C(CCC(=O)[N+](=O)[O-])B(O)O**

ion formed	atom	deprotonation enthalpy (kJ/mol)
O=C(C[CH-]C(=O)[N+](=O)[O-])B(O)O	C	1327
O=C([CH-]CC(=O)[N+](=O)[O-])B(O)O	C	1401

**NC(=O)c1cccc(S(=O)(=O)NCCO)c1**

ion formed	atom	deprotonation enthalpy (kJ/mol)
NC(=O)c1cccc(S(=O)(=O)[N-]CCO)c1	N	1383
NC(=O)c1cccc(S(=O)(=O)NCC[O-])c1	O	1397
[NH-]C(=O)c1cccc(S(=O)(=O)NCCO)c1	N	1433